# Conformers (computed, isolated molecules, atoms numbered as in the SMILES, hydrogens last, from a machine-learned potential, ±0.1 kcal/mol)

## N#C[C@@H]1CCCCSC1

| conformer | shape | ΔE (kcal/mol) |
| --- | --- | --- |
| 1 | differs in other angles | 0.00 |
| 2 | differs in other angles | 1.09 |
| 3 | differs in other angles | 2.61 |
| 4 | differs in other angles | 3.14 |

## CCC(C)(C)[C@@]12CCCC[C@@H]1[C@@H](S(C)(=O)=O)CC2

| conformer | shape | ΔE (kcal/mol) |
| --- | --- | --- |
| 1 | C1-C2-C3-C4 48°; C2-C3-C6-C7 50°; C11-C12-S13-C14 175° | 0.00 |
| 2 | C1-C2-C3-C4 53°; C2-C3-C6-C7 -70°; C11-C12-S13-C14 175° | 0.22 |
| 3 | C1-C2-C3-C4 -43°; C2-C3-C6-C7 73°; C11-C12-S13-C14 -173°; C3 on C6 axial; C18 on C6 axial; C12 on C11 axial | 0.70 |
| 4 | C1-C2-C3-C4 -42°; C2-C3-C6-C7 -167°; C11-C12-S13-C14 -60°; C3 on C6 axial; C18 on C6 axial; C12 on C11 axial | 0.86 |
| 5 | C1-C2-C3-C4 -64°; C2-C3-C6-C7 45°; C11-C12-S13-C14 174° | 0.94 |

## CCC(C)(C)[C@@]12CCCC[C@@H]1[C@H](S(C)(=O)=O)CC2

| conformer | shape | ΔE (kcal/mol) |
| --- | --- | --- |
| 1 | C1-C2-C3-C4 -48°; C2-C3-C6-C7 -174°; C11-C12-S13-C14 167° | 0.00 |
| 2 | C1-C2-C3-C4 70°; C2-C3-C6-C7 -55°; C11-C12-S13-C14 166° | 0.41 |
| 3 | C1-C2-C3-C4 -177°; C2-C3-C6-C7 54°; C11-C12-S13-C14 167° | 0.84 |
| 4 | C1-C2-C3-C4 53°; C2-C3-C6-C7 62°; C11-C12-S13-C14 56° | 1.15 |
| 5 | C1-C2-C3-C4 -64°; C2-C3-C6-C7 53°; C11-C12-S13-C14 57° | 1.55 |

## CCC(C)(C)[C@@]12CCCC[C@H]1[C@@H](S(C)(=O)=O)CC2

| conformer | shape | ΔE (kcal/mol) |
| --- | --- | --- |
| 1 | C1-C2-C3-C4 -171°; C2-C3-C6-C7 33°; C11-C12-S13-C14 179°; C3 on C6 axial; C18 on C6 equatorial; C12 on C11 equatorial | 0.00 |
| 2 | C1-C2-C3-C4 59°; C2-C3-C6-C7 -159°; C11-C12-S13-C14 -130°; C3 on C6 axial; C18 on C6 equatorial; C12 on C11 equatorial | 3.00 |
| 3 | C1-C2-C3-C4 53°; C2-C3-C6-C7 -72°; C11-C12-S13-C14 -92° | 4.25 |
| 4 | C1-C2-C3-C4 41°; C2-C3-C6-C7 49°; C11-C12-S13-C14 -94° | 4.80 |
| 5 | C1-C2-C3-C4 -73°; C2-C3-C6-C7 42°; C11-C12-S13-C14 -89° | 4.98 |

## C/C(=C(/C(N)=O)S(N)(=O)=O)c1cn(P(C)C)cn1

| conformer | shape | ΔE (kcal/mol) |
| --- | --- | --- |
| 1 | C2-C3-C4-N5 108°; C3-C4-N5-H22 171°; C2-C3-S7-N8 150°; C3-S7-N8-H24 -100°; C1-C2-C11-C12 -146° | 0.00 |
| 2 | C2-C3-C4-N5 76°; C3-C4-N5-H22 11°; C2-C3-S7-N8 98°; C3-S7-N8-H24 67°; C1-C2-C11-C12 -140° | 0.44 |
| 3 | C2-C3-C4-N5 58°; C3-C4-N5-H22 -22°; C2-C3-S7-N8 -171°; C3-S7-N8-H24 -56°; C1-C2-C11-C12 -42°; hydrogen bond N5-H···N18 1.91 Å; hydrogen bond N8-H···O6 2.12 Å | 0.49 |
| 4 | C2-C3-C4-N5 67°; C3-C4-N5-H22 -174°; C2-C3-S7-N8 114°; C3-S7-N8-H24 47°; C1-C2-C11-C12 19°; hydrogen bond N8-H···O6 2.06 Å | 1.24 |
| 5 | C2-C3-C4-N5 -56°; C3-C4-N5-H22 174°; C2-C3-S7-N8 162°; C3-S7-N8-H24 -147°; C1-C2-C11-C12 37°; hydrogen bond N5-H···N18 1.91 Å | 2.64 |

## N#CC/C=C/C=C/C=C\[C@@H]1CO1

| conformer | shape | ΔE (kcal/mol) |
| --- | --- | --- |
| 1 | C2-C3-C4-C5 124°; C4-C5-C6-C7 -179°; C6-C7-C8-C9 180°; C8-C9-C10-C11 -151° | 0.00 |
| 2 | C2-C3-C4-C5 -124°; C4-C5-C6-C7 179°; C6-C7-C8-C9 178°; C8-C9-C10-C11 -150° | 0.07 |
| 3 | C2-C3-C4-C5 0°; C4-C5-C6-C7 -180°; C6-C7-C8-C9 -179°; C8-C9-C10-C11 73° | 0.35 |
| 4 | C2-C3-C4-C5 121°; C4-C5-C6-C7 179°; C6-C7-C8-C9 178°; C8-C9-C10-C11 80° | 0.83 |
| 5 | C2-C3-C4-C5 -1°; C4-C5-C6-C7 179°; C6-C7-C8-C9 180°; C8-C9-C10-C11 -90° | 0.85 |